Geometry (computed, gas phase, Å, at the energy minimum)

CC(=O)CNC(=O)NCC(C)C, C8H16N2O2:

28
C8H16N2O2
H -1.5572 2.3472 -3.2979
H -1.1349 3.8884 -2.5505
H -1.7858 0.3299 -1.9539
C -0.1813 -0.7797 -0.2676
N -1.2322 0.0424 0.0284
H -0.7645 2.5317 0.9355
C -1.0755 2.2072 -1.1865
H 2.9978 -4.4937 1.6627
O 0.3982 -0.7550 -1.3416
C -1.6499 2.9421 -2.3893
H 3.9834 -3.0703 1.3701
H 2.1345 -1.8006 0.0383
H -1.7998 -0.1941 0.8206
H -2.8464 1.0685 -0.7478
C -1.1674 3.0582 0.0713
H -0.0276 1.9710 -1.3840
N 0.1666 -1.6490 0.7418
C 1.4034 -2.3692 0.6202
C -1.8040 0.8787 -1.0116
C 3.2234 -3.4915 2.0275
H -2.7087 3.1624 -2.2358
C 1.9786 -2.6514 1.9890
H 1.2721 -3.3191 0.0954
H 3.5966 -3.5488 3.0445
H -2.2080 3.3160 0.2829
O 1.4519 -2.2198 2.9920
H -0.6124 3.9886 -0.0467
H -0.0508 -1.3902 1.6928

Rotational constants (GHz): 2.364, 0.332, 0.316

Nc1nnc(S(=O)(=O)[C@H]2CCCOC2)c(OC(F)(F)F)n1, C9H11F3N4O4S:

32
C9H11F3N4O4S
H 4.3376 -0.2173 0.3393
C -4.1239 -1.3178 -1.4099
H 1.7176 -0.4455 0.7477
C 2.7825 -0.3790 -1.1467
H 4.8911 0.0485 -1.3135
C -2.8098 -0.2447 2.2858
H 2.8514 -1.4632 -1.2004
H 2.5846 -0.0089 -2.1561
H 4.7842 2.1791 0.0330
C 3.9015 1.7320 -0.4178
F -4.1615 -1.6244 -2.6873
H 1.4006 2.0173 -1.0333
O -0.2734 0.3026 -2.0126
F -4.9008 -0.2702 -1.1966
C -1.0795 -0.4281 0.3475
H -3.3242 0.0582 4.2189
N -3.6811 -0.1123 3.2986
O -2.8069 -1.0471 -1.1224
H 3.7157 2.2218 -1.3823
H 0.8282 1.8540 0.6441
S 0.1270 -0.5806 -0.9572
C -2.4476 -0.6893 0.1277
C 1.5981 1.5529 -0.0613
O 2.8264 2.0070 0.4652
H -4.6336 -0.3887 3.1623
F -4.5815 -2.3412 -0.7095
C 4.0734 0.2378 -0.6169
N -1.5201 -0.0011 2.5578
O 0.2748 -1.9814 -1.2166
C 1.6294 0.0337 -0.2275
N -3.3184 -0.6002 1.0866
N -0.6622 -0.1037 1.5532

Rotational constants (GHz): 0.522, 0.174, 0.143